Computed positions (Å), relaxed molecules. Atoms in no particular order

C1: at (0.431, 0.033, 0.668)
H2: at (-2.037, -2.730, 2.663)
H3: at (-0.890, -3.602, 3.691)
C4: at (-0.194, -1.045, 1.173)
H5: at (1.203, 0.554, 1.219)
N6: at (0.700, 1.563, -1.096)
C7: at (0.808, 2.956, -2.877)
H8: at (-0.684, 0.044, -1.225)
C9: at (0.088, 0.535, -0.637)
F10: at (0.612, 4.026, -2.120)
F11: at (2.118, 2.785, -3.005)
H12: at (-0.964, -1.547, 0.599)
S13: at (0.151, -1.721, 2.734)
F14: at (0.288, 3.176, -4.072)
H15: at (-0.797, -3.789, 1.933)
C16: at (-1.016, -3.093, 2.739)
O17: at (0.184, 1.852, -2.389)

Bonds of each atom but hydrogen, with their lengths:
C1: C4 1.345, H5 1.082, C9 1.440
C4: C1 1.345, H12 1.084, S13 1.736
N6: C9 1.281, O17 1.422
C7: F10 1.325, F11 1.327, F14 1.322, O17 1.359
C9: C1 1.440, N6 1.281, H8 1.088
F10: C7 1.325
F11: C7 1.327
S13: C4 1.736, C16 1.801
F14: C7 1.322
C16: H2 1.086, H3 1.087, S13 1.801, H15 1.087
O17: N6 1.422, C7 1.359

Double bonds: C1=C4, N6=C9

C4=C1 E: S13 and C9 on opposite sides
C9=N6 E: C1 and O17 on opposite sides

SMILES: CS/C=C/C=N/OC(F)(F)F

Atoms in the order of the SMILES: C16, S13, C4, C1, C9, N6, O17, C7, F10, F11, F14

H1: at (-0.484, 2.133, 1.718)
O2: at (-2.489, -1.835, -2.418)
S3: at (0.270, -2.454, -0.794)
H4: at (-0.636, -0.244, 2.496)
H5: at (0.620, 2.587, 0.410)
O6: at (0.095, 1.872, -1.852)
H7: at (0.419, -1.491, 1.813)
H8: at (1.099, -0.200, 2.802)
C9: at (1.945, 0.196, 0.224)
C10: at (-1.064, -1.234, -0.525)
H11: at (-1.763, -1.634, 0.203)
N12: at (-1.273, 0.119, -2.410)
H13: at (2.104, 0.800, -0.669)
H14: at (2.700, 0.478, 0.959)
H15: at (1.258, 2.118, 1.993)
C16: at (-1.735, -1.066, -1.880)
H17: at (-0.550, -3.352, -1.357)
H18: at (-1.476, 0.662, 0.267)
H19: at (-1.455, 0.404, -3.359)
C20: at (0.343, -0.431, 2.051)
C21: at (-0.486, 0.863, -1.543)
H22: at (2.109, -0.849, -0.028)
C23: at (0.481, 1.916, 1.256)
C24: at (0.558, 0.449, 0.819)
C25: at (-0.590, 0.190, -0.177)

Bonds of each atom but hydrogen, with their lengths:
O2: C16 1.204
S3: C10 1.828, H17 1.340
O6: C21 1.205
C9: H13 1.090, H14 1.091, H22 1.087, C24 1.530
C10: S3 1.828, H11 1.086, C16 1.521, C25 1.541
N12: C16 1.378, H19 1.007, C21 1.387
C16: O2 1.204, C10 1.521, N12 1.378
C20: H4 1.092, H7 1.089, H8 1.090, C24 1.529
C21: O6 1.205, N12 1.387, C25 1.526
C23: H1 1.092, H5 1.089, H15 1.090, C24 1.533
C24: C9 1.530, C20 1.529, C23 1.533, C25 1.542
C25: C10 1.541, H18 1.098, C21 1.526, C24 1.542

Double bonds: O2=C16, O6=C21

SMILES: CC(C)(C)[C@H]1C(=O)NC(=O)[C@H]1S

Atoms in the order of the SMILES: C20, C24, C9, C23, C25, C21, O6, N12, C16, O2, C10, S3

H1: at (0.481, 0.348, -1.610)
H2: at (-0.453, 0.169, 1.845)
H3: at (0.403, -1.583, -0.345)
O4: at (-1.375, -0.177, -1.287)
C5: at (1.097, 0.224, 0.190)
N6: at (0.700, -1.112, 0.508)
H7: at (1.854, 0.653, 0.830)
C8: at (-0.273, -0.028, 0.798)
C9: at (-1.400, 0.169, -0.119)
H10: at (-2.280, 0.687, 0.289)
O11: at (1.247, 0.651, -1.101)

Bonds of each atom but hydrogen, with their lengths:
O4: C9 1.218
C5: N6 1.430, H7 1.080, C8 1.520, O11 1.368
N6: H3 1.019, C5 1.430, C8 1.485
C8: H2 1.080, C5 1.520, N6 1.485, C9 1.466
C9: O4 1.218, C8 1.466, H10 1.100
O11: H1 0.968, C5 1.368

Double bond: O4=C9

SMILES: O=C[C@H]1N[C@H]1O

Atoms in the order of the SMILES: O4, C9, C8, N6, C5, O11

F1: at (0.905, 1.039, 2.955)
O2: at (-1.510, -1.453, -0.391)
H3: at (-1.405, 1.139, -1.383)
H4: at (0.593, -1.018, -2.700)
H5: at (0.340, 0.965, -1.599)
C6: at (1.056, 0.027, 2.105)
O7: at (0.931, 0.413, 0.812)
Br8: at (-0.290, 2.908, 0.646)
C9: at (-0.308, 0.968, 0.432)
C10: at (-0.760, -0.872, -1.149)
F11: at (2.266, -0.474, 2.250)
C12: at (-0.517, 0.624, -1.021)
H13: at (-0.227, -2.477, -2.269)
H14: at (-1.113, 0.594, 1.055)
F15: at (0.163, -0.901, 2.436)
N16: at (-0.124, -1.483, -2.178)

Bonds of each atom but hydrogen, with their lengths:
F1: C6 1.330
O2: C10 1.214
C6: F1 1.330, O7 1.355, F11 1.318, F15 1.330
O7: C6 1.355, C9 1.410
Br8: C9 1.952
C9: O7 1.410, Br8 1.952, C12 1.508, H14 1.084
C10: O2 1.214, C12 1.521, N16 1.355
F11: C6 1.318
C12: H3 1.088, H5 1.088, C9 1.508, C10 1.521
F15: C6 1.330
N16: H4 1.001, C10 1.355, H13 1.003

Double bond: O2=C10

C9 [C@H]: H14, Br8, O7 anticlockwise seen from C12

SMILES: NC(=O)C[C@H](Br)OC(F)(F)F

Atoms in the order of the SMILES: N16, C10, O2, C12, C9, Br8, O7, C6, F15, F1, F11